Tautomers (computed, gas phase, 298.15 K, machine-learned potential, ±0.018 eV)

tautomer A	tautomer B	ΔH (A to B) (eV)	ΔG (A to B) (eV)	B at equilibrium (%)
C=C(O)CC1CN1	CC(=O)CC1CN1	-0.386	-0.435	>99
CC(O)=CC1CN1	CC(=O)CC1CN1	-0.397	-0.422	>99
C=C(O)C(F)CC(C)C	CC(=O)C(F)CC(C)C	-0.501	-0.523	>99
CC(O)=C(F)CC(C)C	CC(=O)C(F)CC(C)C	-0.387	-0.396	>99
OB(O)C(NF)=C(O)O	O=C(O)C(NF)B(O)O	-0.388	-0.420	>99
C#Cc1cc[nH]c(=N)n1	C#Cc1ccnc(N)n1	-0.759	-0.752	>99
C#Cc1ccnc(=N)[nH]1	C#Cc1ccnc(N)n1	-0.743	-0.735	>99
O=C1CSC(Cl)=N1	Oc1csc(Cl)n1	0.050	0.066	7
COC(C)(OC)C(=N)O	COC(C)(OC)C(N)=O	-0.535	-0.549	>99
CC=C1NC(CO)=CS1	CCc1nc(CO)cs1	-0.915	-0.902	>99
COCC(O)=CC1CO1	COCC(=O)CC1CO1	-0.240	-0.284	>99
COC=C(O)CC1CO1	COCC(=O)CC1CO1	-0.297	-0.313	>99